Distorted molecules, calculated positions (pm) and forces (nN, ±0.014). Atoms in the order of the SMILES, hydrogens last

# CO[C@@](O)(C[Si](C)(C)C)[C@H]1CO1

Energy above the relaxed shape: 1632 zJ

{"atoms": ["C", "O", "C", "O", "C", "Si", "C", "C", "C", "C", "C", "O", "H", "H", "H", "H", "H", "H", "H", "H", "H", "H", "H", "H", "H", "H", "H", "H", "H", "H"],
 "positions": [[-55.7, -32.7, -283.1], [-104.0, 63.4, -161.8], [-126.4, -21.8, -44.7], [-238.4, -142.1, -91.8], [-34.2, -122.7, 7.9], [125.5, -27.2, 45.0], [244.1, -187.6, 109.1], [214.0, 35.8, -69.7], [108.8, 89.7, 190.4], [-198.8, 50.7, 69.6], [-207.6, 184.6, 48.1], [-339.7, 117.5, 48.1], [-45.5, 60.7, -343.5], [-144.7, -91.9, -307.5], [42.4, -56.7, -264.4], [-323.0, -68.8, -96.8], [-63.7, -188.4, 103.7], [2.3, -197.2, -77.9], [193.5, -230.0, 221.6], [273.1, -254.8, 29.8], [347.1, -121.4, 160.0], [265.1, -21.9, -162.2], [158.2, 125.2, -136.3], [296.9, 128.7, -34.4], [46.2, 190.2, 166.4], [202.9, 123.4, 245.5], [36.3, 38.3, 272.1], [-206.1, 4.4, 150.5], [-188.4, 243.8, -26.7], [-218.9, 278.2, 143.9]],
 "forces": [[-5.014, 8.985, 1.188], [1.432, -6.473, 2.616], [-8.17, -4.538, -2.941], [-4.17, 9.369, 0.297], [5.541, -1.9, -0.381], [-4.155, -10.914, 14.324], [0.051, 6.374, 7.865], [11.611, 14.218, -18.015], [-4.041, 2.481, 3.31], [-0.034, 2.017, -12.779], [-6.926, 8.681, 13.207], [4.633, -1.641, -1.954], [-0.439, -2.032, -1.06], [1.73, -0.582, 0.284], [2.736, -2.882, 1.015], [4.631, -5.265, 0.035], [0.365, 2.924, -3.774], [-1.713, 2.266, 2.874], [2.356, 0.945, -5.927], [0.108, -0.801, 0.476], [-4.29, -3.499, -2.837], [-1.61, 1.593, 4.034], [0.942, -3.696, 2.451], [-2.978, -5.193, -0.777], [2.417, -3.435, 0.495], [-1.815, -1.018, -1.479], [2.805, 1.626, -2.661], [0.151, -5.677, 11.128], [2.4, 3.012, -7.537], [1.449, -4.947, -3.476]]}

# CC(=O)/C=C\Cc1ccncc1

Energy above the relaxed shape: 1839 zJ

{"atoms": ["C", "C", "O", "C", "C", "C", "C", "C", "C", "N", "C", "C", "H", "H", "H", "H", "H", "H", "H", "H", "H", "H", "H"],
 "positions": [[212.8, -335.8, 58.1], [118.0, -206.5, -6.9], [107.2, -174.7, -102.2], [43.1, -161.0, 124.4], [-60.8, -61.1, 130.6], [-124.1, -36.9, -9.3], [-109.3, 101.6, -40.6], [-164.2, 212.9, -6.0], [-143.7, 332.8, -16.2], [-29.0, 378.8, -90.8], [43.7, 262.2, -129.1], [22.4, 137.7, -101.1], [293.7, -276.4, 102.2], [183.6, -411.9, 104.3], [245.1, -396.4, -58.6], [80.0, -188.9, 212.5], [-93.8, -37.0, 208.2], [-124.4, -107.3, -84.2], [-240.2, -36.1, 24.6], [-274.8, 189.7, 50.5], [-208.7, 426.1, 27.6], [138.0, 306.6, -178.8], [72.8, 69.3, -124.6]],
 "forces": [[5.506, 9.75, -16.028], [2.857, -18.616, 49.395], [-3.643, 14.521, -43.987], [-5.888, 8.119, -5.041], [13.549, -13.715, -23.417], [-9.202, 2.609, 8.952], [13.057, -0.504, -6.261], [-17.969, -13.166, 9.168], [6.619, 23.514, -3.99], [-3.17, -6.193, 2.36], [4.349, 13.426, -2.117], [-16.638, 7.385, 6.77], [0.337, -1.274, -0.195], [-5.274, -8.876, 7.3], [-0.245, 3.164, 5.454], [2.831, -2.315, 5.168], [-8.623, 6.647, 18.397], [1.683, -2.329, -2.284], [2.954, -0.714, -1.232], [4.024, 0.93, -1.771], [2.457, -4.522, -1.793], [-2.125, -2.532, 0.857], [12.552, -15.312, -5.705]]}

# N=C(CCCl)OCC1CCC1

Energy above the relaxed shape: 236 zJ

{"atoms": ["N", "C", "C", "C", "Cl", "O", "C", "C", "C", "C", "C", "H", "H", "H", "H", "H", "H", "H", "H", "H", "H", "H", "H", "H", "H"],
 "positions": [[-117.1, -65.4, -256.4], [-33.1, 0.6, -204.6], [45.6, 122.9, -248.6], [20.5, 245.7, -179.8], [118.4, 377.7, -230.0], [-11.4, -18.0, -70.1], [-83.9, -126.9, -14.7], [-49.4, -135.6, 137.7], [102.1, -142.1, 180.9], [75.2, -56.2, 297.2], [-53.0, -9.1, 225.7], [-121.0, -42.6, -362.9], [156.1, 89.6, -239.8], [31.1, 127.3, -356.6], [46.0, 229.4, -73.5], [-79.6, 262.7, -185.9], [-193.4, -99.3, -20.7], [-62.7, -216.9, -62.6], [-105.1, -208.0, 190.2], [163.3, -103.4, 104.5], [137.6, -239.8, 196.7], [42.0, -111.5, 387.2], [144.7, 21.8, 320.7], [-149.7, 16.7, 278.5], [-34.8, 77.9, 161.6]],
 "forces": [[-6.649, -5.203, -10.699], [5.919, 7.19, 7.754], [4.957, -6.531, -4.063], [2.388, -0.635, 5.034], [0.81, 1.624, -1.156], [1.039, -0.238, -0.255], [-2.696, 3.359, 4.899], [2.533, 2.202, -1.571], [-1.854, -2.675, -2.06], [-2.675, 1.424, 2.179], [-2.58, 2.389, -0.731], [-0.352, -0.746, 3.859], [-2.383, 1.142, 0.058], [-0.221, 0.701, -0.119], [-0.576, 0.286, -0.648], [-4.488, 2.14, -0.268], [1.622, -1.124, -0.346], [0.376, -2.273, -1.599], [-1.142, -2.119, 0.175], [1.088, 1.661, -1.208], [0.869, -2.169, 0.803], [1.034, 0.222, -0.596], [0.715, 0.362, 0.597], [1.816, -0.89, -0.242], [0.446, -0.099, 0.206]]}

# O=P(O)(O)Oc1cccc(C(F)(F)F)c1

Energy above the relaxed shape: 445 zJ

{"atoms": ["O", "P", "O", "O", "O", "C", "C", "C", "C", "C", "C", "F", "F", "F", "C", "H", "H", "H", "H", "H", "H"],
 "positions": [[-224.6, -248.4, -185.3], [-41.0, -206.8, -203.6], [49.3, -322.0, -260.9], [-7.7, -83.3, -295.7], [38.6, -170.6, -72.0], [0.0, -64.0, 8.4], [-127.7, -57.5, 62.4], [-159.2, 48.8, 146.3], [-64.5, 146.1, 176.2], [62.7, 136.5, 121.1], [164.5, 243.5, 147.8], [288.7, 194.2, 151.6], [163.0, 337.5, 52.1], [142.5, 305.7, 263.9], [96.2, 31.5, 36.4], [7.8, -407.9, -249.4], [-79.0, -65.2, -357.6], [-200.1, -133.7, 37.9], [-258.1, 55.2, 189.2], [-88.8, 228.0, 242.1], [194.7, 23.0, -6.9]],
 "forces": [[12.45, 2.787, -1.324], [-10.519, -2.304, 1.273], [-0.583, 0.173, 0.131], [-0.464, -0.344, 0.224], [-0.428, -0.431, -0.4], [-0.187, 0.473, 0.431], [-0.003, -0.056, 0.004], [0.06, 0.04, 0.007], [-0.027, -0.035, -0.018], [0.021, 0.025, 0.008], [0.006, 0.042, -0.007], [0.003, -0.006, -0.009], [0.003, -0.032, 0.032], [-0.009, -0.02, -0.024], [0.012, -0.073, -0.085], [-0.136, -0.23, -0.012], [-0.185, 0.069, -0.116], [-0.043, -0.073, -0.103], [0.01, -0.02, -0.019], [0.001, 0.004, -0.003], [0.017, 0.011, 0.009]]}

# O=CC/C=C/Oc1ccccc1

Energy above the relaxed shape: 906 zJ

{"atoms": ["O", "C", "C", "C", "C", "O", "C", "C", "C", "C", "C", "C", "H", "H", "H", "H", "H", "H", "H", "H", "H", "H"],
 "positions": [[-541.9, -21.1, -138.1], [-458.1, -7.3, -69.2], [-307.9, -105.1, -75.5], [-209.6, -26.0, -105.9], [-85.3, -4.3, -27.7], [-3.8, 71.5, -65.9], [123.6, 55.8, -6.8], [155.8, -65.4, 39.3], [286.0, -73.0, 102.7], [374.5, 30.4, 126.9], [343.3, 151.1, 77.4], [213.6, 165.7, 15.8], [-425.8, 61.3, 21.0], [-348.4, -190.9, -143.2], [-307.7, -153.9, 10.6], [-201.1, 9.0, -212.7], [-100.0, -62.7, 74.5], [79.0, -154.4, 31.5], [326.5, -185.1, 147.8], [468.3, 21.6, 165.9], [402.3, 239.0, 86.0], [175.3, 254.9, -24.0]],
 "forces": [[-13.802, -0.764, -10.042], [18.961, -0.621, 12.588], [-15.016, -5.822, -3.852], [16.416, 7.827, -3.209], [-23.299, -14.265, 3.371], [15.087, 11.741, -3.383], [1.218, 3.887, 0.372], [2.385, -5.432, 2.591], [0.11, -7.838, 2.44], [-2.635, -1.706, -1.989], [-6.512, 3.271, -3.012], [-0.027, -2.456, -0.485], [-2.434, 0.114, -1.861], [1.851, 2.512, 0.242], [0.464, -2.57, 7.098], [-0.214, 0.086, 1.902], [2.023, 2.682, -2.547], [3.529, 2.776, 0.255], [-2.431, 5.175, -2.352], [3.41, -1.536, 2.118], [0.808, 0.665, 0.192], [0.109, 2.273, -0.433]]}

# O=C1NC[C@@H]1c1ccc(C(F)(F)F)cc1

Energy above the relaxed shape: 75 zJ

{"atoms": ["O", "C", "N", "C", "C", "C", "C", "C", "C", "C", "F", "F", "F", "C", "C", "H", "H", "H", "H", "H", "H", "H", "H"],
 "positions": [[-257.2, -129.4, -218.8], [-248.2, -21.4, -163.3], [-281.9, 112.4, -194.7], [-233.7, 171.1, -73.4], [-200.0, 28.1, -23.2], [-56.1, -1.4, 12.1], [14.0, 83.0, 93.1], [145.6, 52.8, 127.2], [205.3, -62.1, 84.6], [344.1, -94.5, 123.8], [421.3, 13.4, 145.1], [346.8, -163.0, 242.8], [409.2, -168.5, 32.6], [134.7, -156.0, -1.4], [2.8, -123.5, -33.5], [-319.4, 143.4, -281.0], [-148.5, 235.8, -88.9], [-311.3, 221.9, -11.1], [-266.2, -6.8, 53.9], [-29.6, 175.5, 126.7], [199.9, 121.4, 191.3], [180.9, -240.3, -32.4], [-49.8, -186.5, -97.4]],
 "forces": [[0.121, 2.587, 0.699], [-0.626, 1.062, 0.302], [0.141, -4.759, -0.912], [-1.056, 0.573, 1.763], [1.485, -0.281, -1.148], [-1.099, -2.464, -1.158], [0.943, 0.517, 0.166], [-0.002, 1.117, 1.046], [-1.177, -2.87, -2.811], [1.864, -0.45, 1.686], [-0.558, 0.067, -0.193], [-0.078, 0.295, -1.526], [-0.666, -0.027, 0.526], [-2.168, 7.06, 3.773], [2.272, 2.162, 1.675], [-0.423, 1.172, -0.766], [0.397, 0.232, 0.254], [0.887, -0.417, -0.951], [-0.555, -0.165, 0.63], [-0.151, 0.165, 0.185], [0.072, -0.127, -0.161], [2.009, -3.976, -1.634], [-1.636, -1.473, -1.44]]}

# CN(C)[C@H]1C=C[C@@H]([C@@H]2CO2)C=C1

Energy above the relaxed shape: 1028 zJ

{"atoms": ["C", "N", "C", "C", "C", "C", "C", "C", "C", "O", "C", "C", "H", "H", "H", "H", "H", "H", "H", "H", "H", "H", "H", "H", "H", "H", "H"],
 "positions": [[-15.1, 210.2, 105.4], [-8.0, 94.1, 197.1], [88.4, 129.9, 301.2], [2.2, -21.0, 146.0], [-124.8, -74.1, 80.7], [-123.9, -126.5, -40.4], [-8.8, -129.1, -134.1], [-31.3, -34.2, -265.0], [-97.6, -93.4, -399.1], [29.6, -74.9, -373.0], [123.1, -94.0, -61.1], [118.7, -43.0, 60.4], [-89.3, 193.1, 30.4], [73.7, 211.1, 59.4], [-35.8, 302.2, 152.6], [101.0, 52.8, 382.4], [187.0, 147.6, 264.6], [78.0, 209.5, 358.2], [26.0, -107.0, 245.9], [-223.3, -70.3, 152.0], [-238.7, -151.9, -86.3], [1.9, -239.1, -173.4], [-56.1, 73.1, -242.3], [-145.8, -34.8, -433.2], [-127.6, -187.0, -368.5], [211.3, -113.0, -118.5], [213.4, -23.5, 112.2]],
 "forces": [[-3.808, -3.224, 1.612], [-2.115, 15.793, 9.012], [1.774, -7.643, -1.249], [0.119, -16.671, -1.305], [-2.377, 0.803, 4.472], [-6.844, -0.197, -3.211], [1.059, -1.299, -2.496], [-4.722, -1.42, 5.753], [11.749, -18.815, 17.627], [11.644, 1.711, -4.841], [-3.335, -0.42, -2.221], [3.77, -0.66, 0.307], [-1.037, -0.293, -0.659], [5.634, 1.14, -3.285], [-0.307, 1.175, 1.427], [-0.62, 0.026, -1.93], [1.818, -0.411, -1.35], [-3.226, 6.928, 3.202], [-1.246, 3.508, -3.964], [3.969, -0.051, -3.262], [5.482, 0.536, 1.765], [-0.265, 3.121, 0.555], [1.268, -1.42, -0.751], [-16.986, 20.817, -14.08], [-2.049, -3.318, -0.632], [0.896, 0.128, 0.051], [-0.242, 0.156, -0.549]]}

# C=C/C=N\C(=O)CBr

Energy above the relaxed shape: 102 zJ

{"atoms": ["C", "C", "C", "N", "C", "O", "C", "Br", "H", "H", "H", "H", "H", "H"],
 "positions": [[113.2, -160.9, 188.8], [82.4, -69.7, 101.1], [8.7, -125.7, -19.2], [-31.5, -51.3, -118.0], [-4.3, 92.8, -127.1], [104.5, 136.5, -149.8], [-127.5, 170.5, -128.8], [-201.6, 164.5, 57.1], [92.1, -261.9, 185.7], [160.5, -126.7, 282.7], [104.3, 29.6, 112.5], [-10.5, -229.3, -22.0], [-111.6, 267.9, -153.1], [-204.7, 129.9, -191.0]],
 "forces": [[2.584, 2.472, 5.358], [-3.165, -4.928, -4.474], [1.095, 6.948, -0.663], [0.716, 0.08, 1.118], [0.005, -5.135, 0.03], [1.204, 0.762, 0.003], [-2.57, -2.236, 2.42], [0.376, 0.245, -1.156], [-0.841, -2.981, -0.798], [-0.184, -0.66, -0.889], [0.599, 3.566, 0.028], [-0.329, -1.755, -0.076], [0.875, 4.357, -0.612], [-0.366, -0.735, -0.29]]}